# Isomers (calculated, isolated molecules, 298.15 K)

## C8H14O3S (±0.9 kJ/mol)

isomer	ΔH relative to the lowest isomer listed (kJ/mol)
C=CCC[C@H](OC(C)=O)[S@](C)=O	2
C=CCC[C@H](OC(C)=O)[S@@](C)=O	0

## C13H23N (±1 kJ/mol)

isomer	ΔH relative to the lowest isomer listed (kJ/mol)
C#C[C@H]1C[C@H](C(C)(C)C)CC[C@H]1CN	0
C#C[C@H]1C[C@@H](C(C)(C)C)CC[C@@H]1CN	1
C#C[C@H]1C[C@H](C(C)(C)C)CC[C@@H]1CN	7
C#C[C@H]1C[C@@H](C(C)(C)C)CC[C@H]1CN	9

## C8H12BO2P (±2 kJ/mol)

isomer	ΔH relative to the lowest isomer listed (kJ/mol)
CP(C)OB(O)c1ccccc1	0
CP(C)c1ccc(B(O)O)cc1	37
OB(O)C[P@H]Cc1ccccc1	52

## C12H15N3O2 (±1.1 kJ/mol)

isomer	ΔH relative to the lowest isomer listed (kJ/mol)
O=[N+]([O-])c1ccc(/N=C\C2CCCCC2)nc1	10
O=[N+]([O-])c1ccc(/N=C/C2CCCCC2)nc1	0

## C9H16Si (±0.8 kJ/mol)

isomer	ΔH relative to the lowest isomer listed (kJ/mol)
C#C[C@H]1CC[C@H]1[Si](C)(C)C	1
C#C[C@H]1CC[C@@H]1[Si](C)(C)C	0

## C13H13NOS (±1.1 kJ/mol)

isomer	ΔH relative to the lowest isomer listed (kJ/mol)
Nc1ccc(C/C(O)=C\c2cccs2)cc1	10
Nc1ccc(C/C(O)=C/c2cccs2)cc1	0

## C12H18N2O (±3 kJ/mol)

isomer	ΔH relative to the lowest isomer listed (kJ/mol)
CN(C)CC(=O)N(C)Cc1ccccc1	117
CO/C(Cc1ccc(C)cc1)=N/CCN	131
CO/C(Cc1ccncc1)=N/CC(C)C	134
CC(C)CNC(=O)Cc1ccc(N)cc1	0
CCC/C(=N\Cc1ccc(N)cc1)OC	115
CCC/N=C(\Cc1ccc(N)cc1)OC	112
CN(C)CNC(=O)CCc1ccccc1	69
Cc1ccc(CNC(=O)CN(C)C)cc1	68
CC(=O)NC[C@H](N)CCc1ccccc1	23
Cc1ccc(CC(=O)NCN(C)C)cc1	61
CCCC(=O)N(C)Cc1ccc(N)cc1	41
CN(C)CC(=O)NCCc1ccccc1	72

## C5H7NO2S (±1.7 kJ/mol)

isomer	ΔH relative to the lowest isomer listed (kJ/mol)
CSc1cc(CO)on1	115
ONCOc1cccs1	178
CS(=O)(=O)c1cc[nH]c1	0
CCOc1cnc(S)o1	44
C#C[C@H]1C[C@@H]1S(N)(=O)=O	203
O[C@H](S)Cc1cnoc1	103
CCOc1cnc(O)s1	11
CCOc1ncc(S)o1	17